Computed conformers of CC[C@@H]1CCC[C@@H](Cc2ccccc2)C1 (gas phase, atoms numbered as in the SMILES, hydrogens last, machine-learned potential, ±0.1 kcal/mol):

| conformer | shape | energy above the lowest (kcal/mol) |
| --- | --- | --- |
| 1 | C1-C2-C3-C4 -172°; C6-C7-C8-C9 -177°; C7-C8-C9-C10 72°; C2 on C3 equatorial; C8 on C7 axial | 0.00 |
| 2 | C1-C2-C3-C4 -63°; C6-C7-C8-C9 -174°; C7-C8-C9-C10 74°; C2 on C3 equatorial; C8 on C7 axial | 0.25 |
| 3 | C1-C2-C3-C4 -174°; C6-C7-C8-C9 -63°; C7-C8-C9-C10 104°; C2 on C3 equatorial; C8 on C7 axial | 0.39 |
| 4 | C1-C2-C3-C4 -63°; C6-C7-C8-C9 -64°; C7-C8-C9-C10 106°; C2 on C3 equatorial; C8 on C7 axial | 0.40 |
| 5 | C1-C2-C3-C4 -177°; C6-C7-C8-C9 -62°; C7-C8-C9-C10 106°; C2 on C3 axial; C8 on C7 equatorial | 0.46 |